## Vibrations (calculated, isolated molecules, harmonic)

### C=Cc1cc(C#N)on1, C6H4N2O

Frequencies (harmonic, cm-1): 94, 125, 126, 232, 278, 460, 461, 527, 557, 583, 667, 702, 757, 832, 948, 959, 1007, 1016, 1021, 1041, 1156, 1283, 1315, 1427, 1464, 1508, 1618, 1694, 2295, 3159, 3196, 3255, 3287
Zero-point energy: 233.6 kJ/mol
Entropy at 298.15 K (vibrations below 60 cm^-1 counted as 60): 364.0 J/(mol K)
Rotational constants (GHz): 5.147, 0.969, 0.816

### C=Cc1cc(C=C)on1, C7H7NO

Frequencies (harmonic, cm-1): 70, 108, 150, 196, 238, 324, 464, 484, 567, 587, 625, 720, 746, 757, 816, 938, 951, 958, 1004, 1007, 1015, 1017, 1038, 1049, 1161, 1313, 1318, 1333, 1416, 1445, 1479, 1512, 1602, 1689, 1703, 3157, 3165, 3191, 3192, 3252, 3262, 3277
Zero-point energy: 324.7 kJ/mol
Entropy at 298.15 K (vibrations below 60 cm^-1 counted as 60): 373.7 J/(mol K)
Rotational constants (GHz): 5.765, 0.935, 0.805